Computed heats of reaction (isolated molecules, 298.15 K, ±0.03 eV)

reaction,type,ΔH (eV)
CS(=O)(=O)c1csc(C(=O)O)n1 + methane (C) ⇌ Cc1nc(S(C)(=O)=O)cs1 + formic acid (O=CO),exchange of groups with methane,0.164
CS(=O)(=O)c1csc(C(=O)O)n1 + chlorine (ClCl) ⇌ O=C(O)c1nc(S(=O)(=O)CCl)cs1 + hydrogen chloride (Cl),chlorination of a saturated carbon,-0.986
CS(=O)(=O)c1csc(C2CC2)n1 + hydrogen ([H][H]) ⇌ CCCc1nc(S(C)(=O)=O)cs1,opening of the three-membered ring with hydrogen,-1.513
CS(=O)(=O)c1csc(C2CC2)n1 + chlorine (ClCl) ⇌ O=S(=O)(CCl)c1csc(C2CC2)n1 + hydrogen chloride (Cl),chlorination of a saturated carbon,-1.009
CS(=O)(=O)c1csc(CN)n1 + chlorine (ClCl) ⇌ CS(=O)(=O)c1nc(CN)sc1Cl + hydrogen chloride (Cl),chlorination of the aromatic ring,-0.856
CS(=O)(=O)c1csc(CN)n1 + nitric acid (O[N+](=O)[O-]) ⇌ CS(=O)(=O)c1nc(CN)sc1[N+](=O)[O-] + water (O),nitration of the aromatic ring with nitric acid,-0.695